Computed reaction enthalpies from bond strengths (gas phase, 298.15 K, bond dissociation enthalpies in kJ/mol, ±2 kJ/mol)

CCCN=CCNC(C)=O + O (water) → CCCN=CO + CNC(C)=O (N-methylacetamide)
Broken: C-C in CCCN=CCNC(C)=O 359, O-H in O (water) 496
Formed: C-O in CCCN=CO 447, C-H in CNC(C)=O (N-methylacetamide) 392
ΔH = 855 - 839 = 16 kJ/mol

CCCN=CCS + BrBr (bromine) → Br (hydrogen bromide) + SCC=NCCCBr
Broken: H-C in CCCN=CCS 426, Br-Br in BrBr (bromine) 192
Formed: H-Br in Br (hydrogen bromide) 365, C-Br in SCC=NCCCBr 300
ΔH = 618 - 665 = -47 kJ/mol

CCCN=CCS(C)(=O)=O + S (hydrogen sulfide) → CS (methanethiol) + CCN=CCS(C)(=O)=O
Broken: C-C in CCCN=CCS(C)(=O)=O 380, S-H in S (hydrogen sulfide) 380
Formed: C-S in CS (methanethiol) 311, C-H in CCN=CCS(C)(=O)=O 428
ΔH = 760 - 739 = 21 kJ/mol

CCN=CCC(C)(C)C + Br (hydrogen bromide) → CCN=CCBr + CC(C)C (isobutane)
Broken: C-C in CCN=CCC(C)(C)C 316, Br-H in Br (hydrogen bromide) 365
Formed: C-Br in CCN=CCBr 247, C-H in CC(C)C (isobutane) 405
ΔH = 681 - 652 = 29 kJ/mol

CCN=CCCO + Br (hydrogen bromide) → CBr (bromomethane) + CN=CCCO
Broken: C-C in CCN=CCCO 332, Br-H in Br (hydrogen bromide) 365
Formed: C-Br in CBr (bromomethane) 294, C-H in CN=CCCO 375
ΔH = 697 - 669 = 28 kJ/mol